Conformers of CCOc1cc[nH]c1C(=O)O[C@@H]1CC[C@@H](C(F)F)CC1, computed (gas phase, atoms numbered as in the SMILES, hydrogens last, machine-learned potential, ±0.1 kcal/mol)

conformer: shape | ΔE (kcal/mol)
1: C1-C2-O3-C4 179°; C2-O3-C4-C5 1°; N7-C8-C9-O10 -1°; C8-C9-O11-C12 180°; C9-O11-C12-C13 -158°; O11 on C12 equatorial; C16 on C15 equatorial | 0.00
2: C1-C2-O3-C4 -77°; C2-O3-C4-C5 -8°; N7-C8-C9-O10 0°; C8-C9-O11-C12 -179°; C9-O11-C12-C13 -157°; O11 on C12 equatorial; C16 on C15 equatorial | 0.63
3: C1-C2-O3-C4 179°; C2-O3-C4-C5 0°; N7-C8-C9-O10 179°; C8-C9-O11-C12 179°; C9-O11-C12-C13 -83°; O11 on C12 equatorial; C16 on C15 equatorial | 1.39
4: C1-C2-O3-C4 -70°; C2-O3-C4-C5 110°; N7-C8-C9-O10 -1°; C8-C9-O11-C12 179°; C9-O11-C12-C13 -83°; O11 on C12 equatorial; C16 on C15 equatorial | 1.57
5: C1-C2-O3-C4 -78°; C2-O3-C4-C5 -6°; N7-C8-C9-O10 179°; C8-C9-O11-C12 180°; C9-O11-C12-C13 -83°; O11 on C12 equatorial; C16 on C15 equatorial | 2.37